**Computed conformers of CCOC(=O)[C@@H]1[C@H](C#N)CC[C@@H]1C(=O)OC (gas phase, atoms numbered as in the SMILES, hydrogens last, machine-learned potential, ±0.1 kcal/mol)**

| conformer | shape | energy above the lowest (kcal/mol) |
| --- | --- | --- |
| 1 | C1-C2-O3-C4 -178°; C2-O3-C4-O5 -4°; O3-C4-C6-C7 -95°; C11-C12-C13-O14 22°; C12-C13-O15-C16 179° | 0.00 |
| 2 | C1-C2-O3-C4 -83°; C2-O3-C4-O5 -2°; O3-C4-C6-C7 -101°; C11-C12-C13-O14 -144°; C12-C13-O15-C16 179° | 0.02 |
| 3 | C1-C2-O3-C4 83°; C2-O3-C4-O5 -1°; O3-C4-C6-C7 -99°; C11-C12-C13-O14 24°; C12-C13-O15-C16 179° | 0.11 |
| 4 | C1-C2-O3-C4 83°; C2-O3-C4-O5 1°; O3-C4-C6-C7 -103°; C11-C12-C13-O14 -140°; C12-C13-O15-C16 179° | 0.23 |
| 5 | C1-C2-O3-C4 83°; C2-O3-C4-O5 1°; O3-C4-C6-C7 -103°; C11-C12-C13-O14 -143°; C12-C13-O15-C16 179° | 0.24 |